# Computed reaction energies (isolated molecules, 298.15 K, ±2 kJ/mol)

reaction	type	ΔH (kJ/mol)
O=Cn1cnnc1 + methylamine, CN = CN=Cn1cnnc1 + water, O	imine formation with methylamine	-10.5
O=Cn1cnnc1 + hydroxylamine, NO = ON=Cn1cnnc1 + water, O	oxime formation	-25.2
O=Cn1cnnc1 + hydrogen cyanide, C#N = N#CC(O)n1cnnc1	addition of hydrogen cyanide to the carbonyl group	-8.3
O=Cn1cnnc1 + hydrogen, [H][H] = OCn1cnnc1	hydrogenation of the C=O bond	-53.4